## Conformers, calculated (isolated molecules, atoms numbered as in the SMILES, hydrogens last, ±0.1 kcal/mol)

### O=C(O)[C@]1(/C=N\c2cccnn2)CC[C@@H]1CO

conformer	shape	relative energy (kcal/mol)
1	O1-C2-O3-H18 172°; O1-C2-C4-C5 -104°; C2-C4-C5-N6 -103°; C5-N6-C7-C8 -139°; C14-C15-C16-O17 -162°; hydrogen bond O3-H···N12 1.72 Å; hydrogen bond O17-H···O1 2.04 Å	0.00
2	O1-C2-O3-H18 171°; O1-C2-C4-C5 -106°; C2-C4-C5-N6 -100°; C5-N6-C7-C8 -139°; C14-C15-C16-O17 174°; hydrogen bond O3-H···N12 1.71 Å; hydrogen bond O17-H···O1 1.87 Å	1.81
3	O1-C2-O3-H18 5°; O1-C2-C4-C5 -41°; C2-C4-C5-N6 -93°; C5-N6-C7-C8 -138°; C14-C15-C16-O17 -171°; hydrogen bond O17-H···O1 2.09 Å	3.05
4	O1-C2-O3-H18 -5°; O1-C2-C4-C5 158°; C2-C4-C5-N6 -84°; C5-N6-C7-C8 -142°; C14-C15-C16-O17 -38°; hydrogen bond O17-H···O1 1.97 Å	4.37

### O=C(N[C@H]1CCCCN1)[C@]12CCNCC[C@H]1CCSC2

conformer	shape	relative energy (kcal/mol)
1	O1-C2-N3-C4 -8°; C2-N3-C4-C5 172°; O1-C2-C10-C11 -37°	0.00
2	O1-C2-N3-C4 2°; C2-N3-C4-C5 101°; O1-C2-C10-C11 -32°	1.15
3	O1-C2-N3-C4 7°; C2-N3-C4-C5 -72°; O1-C2-C10-C11 50°; hydrogen bond N9-H···O1 2.22 Å	1.83
4	O1-C2-N3-C4 -3°; C2-N3-C4-C5 70°; O1-C2-C10-C11 111°	4.77
5	O1-C2-N3-C4 7°; C2-N3-C4-C5 -54°; O1-C2-C10-C11 131°	5.26